Calculated proton affinity by substituent (gas phase, 298.15 K, ±2 kJ/mol):

substituent: molecule; product; proton affinity (kJ/mol)
trifluoromethyl: NCc1ccnc(C(F)(F)F)n1; NCc1ccnc(C(F)(F)F)[nH+]1; 905.4
methylsulfonyl: CS(=O)(=O)c1nccc(CN)n1; CS(=O)(=O)c1nccc(CN)[nH+]1; 923.1
bromo: NCc1ccnc(Br)n1; NCc1ccnc(Br)[nH+]1; 924.6
carboxy: NCc1ccnc(C(=O)O)n1; NCc1ccnc(C(=O)O)[nH+]1; 932.2
H: NCc1ccncn1; NCc1ccnc[nH+]1; 939.9
ethynyl: C#Cc1nccc(CN)n1; C#Cc1nccc(CN)[nH+]1; 944.3
chloromethyl: NCc1ccnc(CCl)n1; NCc1ccnc(CCl)[nH+]1; 949.4
vinyl: C=Cc1nccc(CN)n1; C=Cc1nccc(CN)[nH+]1; 960.5
ethyl: CCc1nccc(CN)n1; CCc1nccc(CN)[nH+]1; 963.7
phenyl: NCc1ccnc(-c2ccccc2)n1; NCc1ccnc(-c2ccccc2)[nH+]1; 966.7
carboxymethyl: NCc1ccnc(CC(=O)O)n1; NCc1ccnc(CC(=O)O)[nH+]1; 968.6
benzyl: NCc1ccnc(Cc2ccccc2)n1; NCc1ccnc(Cc2ccccc2)[nH+]1; 977.3
dimethylamino: CN(C)c1nccc(CN)n1; CN(C)c1nccc(CN)[nH+]1; 989.1